# Effects of one substituent (calculated, isolated molecules, 298.15 K, ±0.5 kcal/mol)

## Bond dissociation enthalpy

{"substituent": "methylsulfonyl", "molecule": "CS(=O)(=O)NC(=S)NC(=O)O", "product": "CS(=O)(=O)N[C]=S + [NH]C(=O)O", "bond_dissociation_enthalpy_kcal_per_mol": 98.1}
{"substituent": "methylthio", "molecule": "CSNC(=S)NC(=O)O", "product": "CSN[C]=S + [NH]C(=O)O", "bond_dissociation_enthalpy_kcal_per_mol": 98.6}
{"substituent": "ethyl", "molecule": "CCNC(=S)NC(=O)O", "product": "CCN[C]=S + [NH]C(=O)O", "bond_dissociation_enthalpy_kcal_per_mol": 100.9}
{"substituent": "methyl", "molecule": "CNC(=S)NC(=O)O", "product": "CN[C]=S + [NH]C(=O)O", "bond_dissociation_enthalpy_kcal_per_mol": 101.3}
{"substituent": "H", "molecule": "NC(=S)NC(=O)O", "product": "N[C]=S + [NH]C(=O)O", "bond_dissociation_enthalpy_kcal_per_mol": 101.5}
{"substituent": "trimethylsilyl", "molecule": "C[Si](C)(C)NC(=S)NC(=O)O", "product": "C[Si](C)(C)N[C]=S + [NH]C(=O)O", "bond_dissociation_enthalpy_kcal_per_mol": 101.5}

## Proton affinity

{"substituent": "difluoromethyl", "molecule": "CP(C)c1cc(C(F)F)no1", "product": "CP(C)c1cc(C(F)F)[nH+]o1", "proton_affinity_kcal_per_mol": 203.5}
{"substituent": "chloro", "molecule": "CP(C)c1cc(Cl)no1", "product": "CP(C)c1cc(Cl)[nH+]o1", "proton_affinity_kcal_per_mol": 206.0}
{"substituent": "carbamoyl", "molecule": "CP(C)c1cc(C(N)=O)no1", "product": "CP(C)c1cc(C(N)=O)[nH+]o1", "proton_affinity_kcal_per_mol": 207.1}
{"substituent": "H", "molecule": "CP(C)c1ccno1", "product": "CP(C)c1cc[nH+]o1", "proton_affinity_kcal_per_mol": 209.7}
{"substituent": "methoxycarbonyl", "molecule": "COC(=O)c1cc(P(C)C)on1", "product": "COC(=O)c1cc(P(C)C)o[nH+]1", "proton_affinity_kcal_per_mol": 210.6}
{"substituent": "mercapto", "molecule": "CP(C)c1cc(S)no1", "product": "CP(C)c1cc(S)[nH+]o1", "proton_affinity_kcal_per_mol": 210.7}
{"substituent": "methoxy", "molecule": "COc1cc(P(C)C)on1", "product": "COc1cc(P(C)C)o[nH+]1", "proton_affinity_kcal_per_mol": 214.5}